Computed enthalpies of isomers (isolated molecules, 298.15 K)

C11H11F3O (±0.011 eV):

isomer	enthalpy above the lowest of these (eV)
Cc1ccc(/C=C\[C@@H](O)C(F)(F)F)cc1	0.067
Cc1ccc(/C=C/[C@@H](O)C(F)(F)F)cc1	0.000

C11H11FO (±0.01 eV):

isomer	enthalpy above the lowest of these (eV)
O=C(/C=C/CF)Cc1ccccc1	0.000
O=C(/C=C\CF)Cc1ccccc1	0.017

C9H9F2N3O4 (±0.03 eV):

isomer	enthalpy above the lowest of these (eV)
COC(=O)C(F)(F)c1nc(N)cc(C=O)c1NO	0.000
CO[C@@H](C=O)C(=O)/C(=N/OC(F)F)c1cn[nH]c1	1.502

C16H16O2 (±0.012 eV):

isomer	enthalpy above the lowest of these (eV)
COc1ccc([C@@H]2O[C@@H]2Cc2ccccc2)cc1	0.000
COc1ccc([C@@H]2O[C@H]2Cc2ccccc2)cc1	0.017

C10H16N4O2S (±0.012 eV):

isomer	enthalpy above the lowest of these (eV)
O=S(=O)(Nc1cn[nH]c1)[C@@H]1C[C@@H]2CCN[C@@H]2C1	0.014
O=S(=O)(Nc1cn[nH]c1)[C@@H]1C[C@H]2CCN[C@@H]2C1	0.446
O=S(=O)(Nc1cn[nH]c1)[C@@H]1C[C@@H]2CCN[C@H]2C1	0.439
O=S(=O)(Nc1cn[nH]c1)[C@@H]1C[C@H]2CCN[C@H]2C1	0.000

C18H26N3OP (±0.04 eV):

isomer	enthalpy above the lowest of these (eV)
C#C[C@@]1(O)CCC[C@@H](/N=N/c2ccccc2[P@@](C)CN(C)C)C1	2.412
CN(C)[C@@H]1CNCCc2c(Cc3ocnc3P(C)C)cccc21	0.000

C13H13FO2 (±0.011 eV):

isomer	enthalpy above the lowest of these (eV)
C=CCCOC(=O)/C=C\c1ccc(F)cc1	0.170
C=CCCOC(=O)/C=C/c1ccc(F)cc1	0.000

C6H6N2O2 (±0.02 eV):

isomer	enthalpy above the lowest of these (eV)
CC(=O)c1nc(C=O)c[nH]1	0.961
CC(=O)c1c[nH]c(C=O)n1	0.993
C=Cc1c[nH]c(C(=O)O)n1	0.746
NC(=O)c1cccc(O)n1	0.000
NC(=O)c1cnccc1O	0.166
C=Cc1nc(C(=O)O)c[nH]1	0.752